# Calculated torsional profiles (gas phase, the rest relaxed at each angle, atoms numbered as in the SMILES, hydrogens last, ±0.004 eV)

## O=c1ccn(CCl)cc1

C4-N5-C6-Cl7 angle (degrees)  energy (eV)
-150                          0.139
-120                          0.053
-90                           0.000
-60                           0.044
-30                           0.179
0                             0.243
30                            0.179
60                            0.044
90                            0.000
120                           0.053
150                           0.139
180                           0.243

## O=C(O)C1=NNCC1

O1-C2-C4-N5 angle (degrees)  energy (eV)
-150                         0.081
-120                         0.280
-90                          0.462
-60                          0.466
-30                          0.411
0                            0.400
30                           0.411
60                           0.466
90                           0.462
120                          0.280
150                          0.081
180                          0.000

## CC#C/C=N/CCl

C4-N5-C6-Cl7 angle (degrees)  energy (eV)
-150                          0.194
-120                          0.146
-90                           0.165
-60                           0.173
-30                           0.063
0                             0.000
30                            0.063
60                            0.173
90                            0.165
120                           0.146
150                           0.194
180                           0.244

## O=Cc1ccc[nH]1

O1-C2-C3-C4 angle (degrees)  energy (eV)
-150                         0.086
-120                         0.335
-90                          0.616
-60                          0.436
-30                          0.244
0                            0.171
30                           0.244
60                           0.436
90                           0.616
120                          0.335
150                          0.086
180                          0.000